Geometry (calculated, isolated molecules, Å, at the energy minimum):

N#C[C@@H]1C=C1c1ccc(N)cc1, C10H8N2:

Rotational constants (GHz): 2.468, 0.480, 0.421

20
N#C[C@@H]1C=C1c1ccc(N)cc1
H -0.5921 -2.2342 -2.2798
C -0.9499 2.7504 2.4467
C -1.7128 2.6404 0.0023
N -1.1845 2.6462 3.5756
C -0.6408 2.8757 1.0333
H 2.2692 -1.6137 0.8496
C -0.8409 1.6884 0.1271
H 0.9318 -3.9448 -1.5456
H -1.6191 -0.0544 -1.7716
C 0.9077 -2.0764 -0.7468
C 1.4186 -1.2719 0.2751
H 0.1623 3.5770 0.8329
H 1.2397 0.5715 1.3497
H 2.0511 -3.7034 -0.3295
H -2.5864 3.0758 -0.4411
C -0.2545 0.4129 -0.1789
C 0.8437 -0.0433 0.5529
N 1.5168 -3.2808 -1.0688
C -0.1932 -1.6201 -1.4831
C -0.7668 -0.3951 -1.1999

CC(=O)Nc1ccc([N+](=O)[O-])cc1NN, C8H10N4O3:

Rotational constants (GHz): 1.244, 0.340, 0.276

25
CC(=O)Nc1ccc([N+](=O)[O-])cc1NN
N 0.0103 -0.2602 -1.7968
O -2.5898 -3.1924 2.6790
C 0.0971 -0.2226 1.8979
C -1.4617 -1.8483 1.1848
O 0.3429 2.4225 -1.1680
H 2.1543 4.0876 -0.1058
C 0.3526 0.1185 0.5723
C 2.4968 3.0960 -0.3915
H -1.7606 -2.0640 -0.9239
H 0.6229 0.3086 2.6799
N -0.8008 -0.9001 -2.7657
H -1.5406 -0.2767 -3.0686
C 1.3006 2.1816 -0.4492
H 3.2640 2.7627 0.3032
N 1.3752 1.0740 0.3403
H 0.1182 0.7381 -1.9409
C -0.8088 -1.2158 2.2296
N -2.4347 -2.9030 1.5006
C -0.3160 -0.5438 -0.4758
C -1.2433 -1.5341 -0.1428
O -3.0309 -3.4274 0.5723
H 2.9241 3.1665 -1.3889
H 2.1578 1.0269 0.9692
H -0.2160 -1.1053 -3.5621
H -1.0135 -1.4892 3.2510